Distorted molecules: computed positions (Å) and forces (kJ/mol/Å, ±0.9); atoms in the order of the SMILES, hydrogens last

C=C(C)CC(=O)C(=O)Cc1ccc([N+](=O)[O-])cc1:

Energy above the relaxed shape: 100.7 kJ/mol

31
positions, forces
C 0.343 -2.247 -0.237 1.6 0.6 0.8
C 0.646 -1.599 -1.364 -3.4 0.2 -1.2
C 1.944 -0.884 -1.576 3.0 1.2 -1.5
C -0.365 -1.475 -2.486 0.1 -2.8 0.5
C -1.041 -0.147 -2.278 1.7 2.4 0.0
O -0.708 0.889 -2.808 -2.4 -2.7 -3.3
C -2.192 -0.125 -1.255 -3.5 -2.6 0.3
O -2.913 -1.087 -1.136 2.3 2.6 -0.1
C -2.327 1.141 -0.437 0.7 -3.4 2.9
C -1.194 1.149 0.562 -8.3 17.8 -36.5
C 0.011 1.787 0.267 44.7 204.3 -337.4
C 1.084 1.711 1.145 8.1 18.8 -27.5
C 0.928 0.990 2.317 -5.2 -4.4 1.0
N 2.062 0.893 3.245 7.0 5.8 -4.1
O 3.105 1.445 2.924 -4.3 -2.1 0.3
O 1.896 0.264 4.279 -2.0 -2.1 1.7
C -0.258 0.351 2.644 -3.3 -0.2 0.3
C -1.319 0.434 1.754 11.2 1.3 4.4
H 1.048 -2.297 0.581 -0.9 -0.6 -0.4
H -0.610 -2.744 -0.113 0.2 0.0 -0.1
H 1.772 0.158 -1.852 -0.9 -0.2 0.5
H 2.501 -1.342 -2.396 -0.8 0.2 0.8
H 2.560 -0.909 -0.679 0.3 -0.7 0.5
H 0.124 -1.471 -3.459 -0.2 0.2 0.2
H -1.103 -2.271 -2.429 0.9 1.2 0.0
H -2.257 2.003 -1.096 1.8 1.6 0.6
H -3.292 1.120 0.061 -1.5 -0.9 0.2
H 0.144 2.496 -0.939 -45.5 -235.0 396.4
H 2.025 2.194 0.935 -1.0 -1.2 2.0
H -0.334 -0.196 3.570 -0.2 -0.1 0.0
H -2.249 -0.070 1.980 -0.4 0.6 -1.9

COCCC(=O)OC(=O)CC1CC1:

Energy above the relaxed shape: 639.8 kJ/mol

27
positions, forces
C 2.662 -0.820 -2.155 73.6 -1177.0 414.4
O 2.043 -1.215 -0.755 277.6 541.9 -124.6
C 1.735 -2.490 -0.569 -251.3 -122.5 -155.8
C 1.183 -2.635 0.823 51.3 419.4 173.6
C 0.021 -1.624 1.123 125.3 431.8 -24.0
O 0.047 -0.636 2.005 -68.9 -512.6 -370.6
O -0.824 -1.660 0.015 -79.5 207.2 340.1
C -1.852 -0.431 0.274 -165.6 -81.0 -223.8
O -3.034 -0.718 0.350 382.2 97.0 24.4
C -1.121 1.057 -0.133 24.0 -763.4 -367.0
C -2.051 1.978 0.290 -286.7 502.0 -251.4
C -1.961 2.643 1.585 646.1 -462.3 174.1
C -1.369 3.357 0.454 -202.0 -196.4 153.8
H 3.578 -1.643 -2.283 -205.6 255.0 2.3
H 1.890 -1.070 -2.746 -227.7 -61.2 -265.5
H 2.853 0.078 -2.081 222.4 832.4 64.6
H 2.596 -3.099 -0.712 55.0 -111.3 -16.8
H 0.942 -2.592 -1.358 33.3 -162.9 64.9
H 1.965 -2.300 1.553 -50.7 -69.6 -52.1
H 0.738 -3.497 1.108 -60.5 -326.8 42.2
H -0.164 0.837 0.260 94.5 99.8 87.3
H -0.963 0.866 -1.356 -70.6 75.8 293.6
H -2.988 2.113 -0.404 154.4 -66.8 179.8
H -2.757 2.761 2.135 -411.1 159.9 224.6
H -1.141 1.940 2.387 -217.8 223.0 -243.5
H -1.779 4.242 0.257 -216.9 298.0 -134.9
H -0.380 3.435 0.390 375.4 -29.5 -9.6